## Electron affinities of radicals (calculated, gas phase, 298.15 K, from a machine-learned potential, ±2 kJ/mol)

radical	anion	electron affinity (kJ/mol)
[CH2]C(=O)CC(C)CC(=O)O	[CH2-]C(=O)CC(C)CC(=O)O	274
CC(=O)CC(C)[CH]C(=O)O	CC(=O)CC(C)[CH-]C(=O)O	196
CC(=O)CC(C)CC([O])=O	CC(=O)CC(C)CC(=O)[O-]	353